**Conformers of O=C(/C=C/O)CO (computed, isolated molecules, atoms numbered as in the SMILES, hydrogens last, ±0.004 eV)**

conformer	shape	energy above the lowest (eV)
1	O1-C2-C3-C4 -1°; C3-C4-O5-H10 -1°; O1-C2-C6-O7 0°; C2-C6-O7-H13 1°; hydrogen bond O7-H···O1 2.00 Å	0.000
2	O1-C2-C3-C4 180°; C3-C4-O5-H10 0°; O1-C2-C6-O7 1°; C2-C6-O7-H13 -1°; hydrogen bond O7-H···O1 1.97 Å	0.018
3	O1-C2-C3-C4 0°; C3-C4-O5-H10 180°; O1-C2-C6-O7 0°; C2-C6-O7-H13 0°; hydrogen bond O7-H···O1 2.00 Å	0.020
4	O1-C2-C3-C4 180°; C3-C4-O5-H10 -180°; O1-C2-C6-O7 0°; C2-C6-O7-H13 0°; hydrogen bond O7-H···O1 1.96 Å	0.076
5	O1-C2-C3-C4 0°; C3-C4-O5-H10 0°; O1-C2-C6-O7 -180°; C2-C6-O7-H13 179°	0.163

13
O=C(/C=C/O)CO conformer 1, 0.000 eV
O 0.2319 1.3560 -1.0457
C -0.2426 0.4498 -0.3824
C 0.5493 -0.4655 0.4412
C 1.8825 -0.3377 0.4796
O 2.7370 -1.0922 1.1860
C -1.7407 0.2361 -0.3941
O -2.3771 1.1718 -1.2101
H 0.0366 -1.2336 1.0073
H 2.3835 0.4294 -0.0929
H 2.2484 -1.7531 1.6852
H -1.9387 -0.7842 -0.7405
H -2.1058 0.3048 0.6363
H -1.6643 1.7185 -1.5698

13
O=C(/C=C/O)CO conformer 2, 0.018 eV
O 0.5003 -1.4950 1.4475
C 0.1262 -0.6674 0.6337
C 1.0736 0.2061 -0.0523
C 0.6905 1.1186 -0.9555
O 1.5009 1.9550 -1.6250
C -1.3635 -0.5595 0.3442
O -2.0807 -1.4712 1.1220
H 2.1169 0.0767 0.2078
H -0.3417 1.2673 -1.2384
H 2.4117 1.8056 -1.3536
H -1.6922 0.4623 0.5551
H -1.5299 -0.7509 -0.7203
H -1.4122 -1.9474 1.6348

13
O=C(/C=C/O)CO conformer 3, 0.020 eV
O 0.2010 0.5603 1.5296
C -0.1346 -0.1347 0.5841
C 0.1820 0.1703 -0.8115
C 0.8792 1.2748 -1.0971
O 1.1983 1.6098 -2.3612
C -0.9289 -1.3954 0.8452
O -1.1622 -1.5721 2.2098
H -0.1510 -0.4959 -1.5949
H 1.2062 1.9352 -0.3032
H 1.6949 2.4294 -2.3610
H -1.8718 -1.3261 0.2922
H -0.3720 -2.2426 0.4303
H -0.7411 -0.8130 2.6375

13
O=C(/C=C/O)CO conformer 4, 0.076 eV
O 0.9447 -1.5091 1.3505
C 0.3904 -0.6802 0.6482
C 0.9679 -0.2541 -0.6224
C 0.3755 0.6505 -1.4098
O 0.9271 1.0291 -2.5814
C -0.9291 -0.0958 1.1340
O -1.2888 -0.6569 2.3616
H 1.9076 -0.7041 -0.9093
H -0.5658 1.1181 -1.1486
H 0.3698 1.6812 -3.0083
H -0.8221 0.9894 1.2277
H -1.7024 -0.2921 0.3851
H -0.5748 -1.2760 2.5728